Calculated electron affinities of radicals (gas phase, 298.15 K, machine-learned potential, ±0.5 kcal/mol):

radical: anion; electron affinity (kcal/mol)
- CO[CH]C(=O)c1cccc(C(C)(C)C)c1: CO[CH-]C(=O)c1cccc(C(C)(C)C)c1; 40.9
- [CH2]C(=O)OC1CCN(C(N)=O)C1: [CH2-]C(=O)OC1CCN(C(N)=O)C1; 49.4
- CC(=O)OC1CCN(C([NH])=O)C1: CC(=O)OC1CCN(C([NH-])=O)C1; 61.5